# Proton affinities (calculated, gas phase, 298.15 K, from a machine-learned potential, ±0.02 eV)

## CS(=O)(=O)C1CC(C=O)OC1=O

ion formed: atom | proton affinity (eV)
CS(=O)(=[OH+])C1CC(C=O)OC1=O: O | 8.484
CS(=O)(=O)C1CC(C=O)OC1=[OH+]: O | 8.481
CS(=O)(=O)C1CC(C=O)[OH+]C1=O: O | 7.745

## CS(=O)(=O)C1CC(CN)C(=O)O1

CS(=O)(=O)C1CC(C[NH3+])C(=O)O1: N | 9.734